Tautomers, computed (isolated molecules, 298.15 K, ±0.02 eV):

tautomer A: tautomer B, ΔH (A to B) (eV), ΔG (A to B) (eV)
- CCC1CCCC1NC(C)=O: CCC1CCCC1N=C(C)O, 0.552, 0.583
- CCC1CCCC1NC(C)=O: C=C(O)NC1CCCC1CC, 1.065, 1.137
- CCC1CCCC1[N+](=O)[O-]: CCC1CCCC1=[N+]([O-])O, 0.448, 0.440
- CN(C)C1CCCC1C=O: CN(C)C1CCCC1=CO, 0.325, 0.317
- CN(C)C1CCCC1[N+](=O)[O-]: CN(C)C1CCCC1=[N+]([O-])O, 0.454, 0.460